Vibrations (computed, gas phase, harmonic)

**CC(=O)OCOC(=O)NCC(=O)O, C6H9NO6**

Frequencies (harmonic, cm-1): 22, 57, 79, 89, 96, 100, 112, 164, 202, 268, 304, 354, 394, 429, 478, 493, 531, 587, 603, 624, 665, 696, 733, 798, 847, 868, 883, 1001, 1014, 1072, 1075, 1120, 1156, 1183, 1188, 1259, 1293, 1327, 1344, 1378, 1407, 1438, 1457, 1479, 1481, 1482, 1488, 1499, 1809, 1821, 1835, 3067, 3087, 3124, 3141, 3148, 3180, 3199, 3660, 3770
Zero-point energy: 439 kJ/mol
Entropy at 298.15 K (vibrations below 60 cm^-1 counted as 60): 484.1 J/(mol K)
Rotational constants (GHz): 0.988, 0.805, 0.550

**O=S(=O)([C@@H]1CCCCN1)C1(/C=N\O)CC1, C9H16N2O3S**

Frequencies (harmonic, cm-1): 38, 55, 93, 114, 129, 169, 187, 207, 230, 260, 271, 278, 325, 334, 375, 421, 432, 459, 467, 481, 547, 578, 586, 681, 712, 752, 767, 796, 838, 845, 854, 902, 906, 918, 924, 935, 947, 984, 1048, 1056, 1072, 1081, 1082, 1106, 1122, 1156, 1178, 1193, 1205, 1227, 1240, 1283, 1311, 1320, 1326, 1336, 1342, 1354, 1370, 1389, 1390, 1399, 1419, 1463, 1481, 1491, 1502, 1502, 1517, 1519, 1696, 3003, 3035, 3045, 3054, 3062, 3086, 3090, 3100, 3110, 3151, 3152, 3188, 3245, 3256, 3577, 3835
Zero-point energy: 682 kJ/mol
Entropy at 298.15 K (vibrations below 60 cm^-1 counted as 60): 498.5 J/(mol K)
Rotational constants (GHz): 0.873, 0.466, 0.415

**C#Cc1nc(N)c[nH]1, C5H5N3**

Frequencies (harmonic, cm-1): 136, 144, 198, 306, 369, 422, 523, 546, 563, 605, 643, 682, 686, 712, 730, 774, 1006, 1030, 1110, 1113, 1269, 1333, 1416, 1466, 1540, 1619, 1656, 2178, 3287, 3465, 3560, 3661, 3682
Zero-point energy: 254 kJ/mol
Entropy at 298.15 K (vibrations below 60 cm^-1 counted as 60): 348.3 J/(mol K)
Rotational constants (GHz): 6.637, 1.363, 1.132

**CC(C)[C@@H](Br)CCCO, C7H15BrO**

Frequencies (harmonic, cm-1): 41, 73, 78, 128, 150, 179, 225, 238, 242, 266, 293, 315, 399, 450, 478, 530, 630, 777, 831, 910, 933, 938, 975, 985, 1036, 1086, 1099, 1105, 1113, 1166, 1177, 1222, 1238, 1254, 1292, 1302, 1336, 1349, 1366, 1382, 1409, 1418, 1425, 1456, 1479, 1493, 1494, 1500, 1512, 1519, 1528, 2999, 3004, 3032, 3036, 3037, 3042, 3053, 3074, 3084, 3100, 3111, 3116, 3121, 3124, 3860
Zero-point energy: 560 kJ/mol
Entropy at 298.15 K (vibrations below 60 cm^-1 counted as 60): 453.5 J/(mol K)
Rotational constants (GHz): 1.469, 0.603, 0.476